## Tautomers (calculated, isolated molecules, 298.15 K, ±1.4 to 4 kJ/mol)

tautomer A: tautomer B; ΔH (A to B) (kJ/mol); ΔG (A to B) (kJ/mol)
C#CCC(O)=CS: C#CCC(=O)CS; -22; -24
C#CCC(O)C=S: C#CCC(=O)CS; -48; -50
C#CC=C(O)CS: C#CCC(=O)CS; -12; -14
Cc1ccc(NCC2(C(=O)N=c3cncc[nH]3)CSC2)c(N)c1: Cc1ccc(NCC2(C(=O)Nc3cnccn3)CSC2)c(N)c1; -30; -33
Cc1ccc(NCC2(C(O)=Nc3cnccn3)CSC2)c(N)c1: Cc1ccc(NCC2(C(=O)Nc3cnccn3)CSC2)c(N)c1; -32; -34